# Conformers (computed, gas phase, atoms numbered as in the SMILES, hydrogens last, ±0.4 kJ/mol)

## C=CCCC(=O)[C@@H](O)[C@H]1CO1

conformer: shape, energy above the lowest (kJ/mol)
1: C1-C2-C3-C4 113°; C2-C3-C4-C5 67°; C3-C4-C5-O6 18°; C4-C5-C7-O8 -174°; C5-C7-O8-H20 -2°; hydrogen bond O8-H···O6 1.97 Å, 0.00
2: C1-C2-C3-C4 -119°; C2-C3-C4-C5 -178°; C3-C4-C5-O6 12°; C4-C5-C7-O8 -175°; C5-C7-O8-H20 -2°; hydrogen bond O8-H···O6 1.96 Å, 0.64
3: C1-C2-C3-C4 0°; C2-C3-C4-C5 -180°; C3-C4-C5-O6 10°; C4-C5-C7-O8 -175°; C5-C7-O8-H20 -2°; hydrogen bond O8-H···O6 1.96 Å, 1.60
4: C1-C2-C3-C4 -118°; C2-C3-C4-C5 -69°; C3-C4-C5-O6 -14°; C4-C5-C7-O8 154°; C5-C7-O8-H20 25°; hydrogen bond O8-H···O6 2.09 Å, 5.55

## C=CCCC(=O)[C@@H](O)CC=C

1: C1-C2-C3-C4 116°; C2-C3-C4-C5 68°; C3-C4-C5-O6 17°; C4-C5-C7-O8 -177°; C5-C7-O8-H20 -5°; hydrogen bond O8-H···O6 1.98 Å, 0.00
2: C1-C2-C3-C4 116°; C2-C3-C4-C5 177°; C3-C4-C5-O6 5°; C4-C5-C7-O8 -179°; C5-C7-O8-H20 -4°; hydrogen bond O8-H···O6 1.98 Å, 1.05
3: C1-C2-C3-C4 121°; C2-C3-C4-C5 -60°; C3-C4-C5-O6 126°; C4-C5-C7-O8 -179°; C5-C7-O8-H20 -3°; hydrogen bond O8-H···O6 1.97 Å, 3.89
4: C1-C2-C3-C4 -110°; C2-C3-C4-C5 72°; C3-C4-C5-O6 32°; C4-C5-C7-O8 180°; C5-C7-O8-H20 -2°; hydrogen bond O8-H···O6 1.98 Å, 4.21
5: C1-C2-C3-C4 117°; C2-C3-C4-C5 -179°; C3-C4-C5-O6 125°; C4-C5-C7-O8 -178°; C5-C7-O8-H20 -4°; hydrogen bond O8-H···O6 1.97 Å, 6.33

## C=CCCC(=O)[C@@H](O)COC

1: C1-C2-C3-C4 112°; C2-C3-C4-C5 -69°; C3-C4-C5-O6 -48°; C4-C5-C7-O8 169°; C5-C7-O8-H20 8°; hydrogen bond O8-H···O6 1.97 Å, 0.00
2: C1-C2-C3-C4 114°; C2-C3-C4-C5 68°; C3-C4-C5-O6 15°; C4-C5-C7-O8 -179°; C5-C7-O8-H20 -2°; hydrogen bond O8-H···O6 1.96 Å, 2.41
3: C1-C2-C3-C4 119°; C2-C3-C4-C5 180°; C3-C4-C5-O6 9°; C4-C5-C7-O8 -180°; C5-C7-O8-H20 -2°; hydrogen bond O8-H···O6 1.96 Å, 2.98
4: C1-C2-C3-C4 121°; C2-C3-C4-C5 -56°; C3-C4-C5-O6 123°; C4-C5-C7-O8 179°; C5-C7-O8-H20 0°; hydrogen bond O8-H···O6 1.95 Å, 3.10
5: C1-C2-C3-C4 -111°; C2-C3-C4-C5 70°; C3-C4-C5-O6 32°; C4-C5-C7-O8 176°; C5-C7-O8-H20 2°; hydrogen bond O8-H···O6 1.96 Å, 3.26